**Tautomers, calculated (gas phase, 298.15 K, ±0.4 to 0.8 kcal/mol)**

tautomer A: tautomer B; ΔH (A to B) (kcal/mol); ΔG (A to B) (kcal/mol); B at equilibrium (%)
C[Si](C)(C)N(CC(=O)O)C(=O)O: C[Si](C)(C)N(C=C(O)O)C(=O)O; 24.7; 25.3; <1
C=C(C)CC(=O)CF: C=C(C)C=C(O)CF; 6.1; 6.6; <1
C=C(C)CC(=O)CF: CC(C)=CC(O)=CF; 6.4; 6.5; <1
C=C(C)CC(=O)CF: C=C(C)CC(O)=CF; 8.8; 9.2; <1
C=C(C)CC(=O)CF: CC(C)=CC(=O)CF; -3.2; -3.5; >99
C=Cc1ccc2nc(OC(C)=O)[nH]c2c1: C=Cc1ccc2[nH]c(OC(=C)O)nc2c1; 21.1; 21.9; <1
C=Cc1ccc2nc(OC(C)=O)[nH]c2c1: CC=c1ccc2c(c1)N=C(OC(C)=O)N=2; 20.7; 20.3; <1
C=Cc1ccc2nc(OC(C)=O)[nH]c2c1: C=C(O)OC1=Nc2cc(=CC)ccc2=N1; 38.8; 39.3; <1
C=Cc1ccc2nc(OC(C)=O)[nH]c2c1: C=Cc1ccc2[nH]c(OC(C)=O)nc2c1; 0.1; 0.2; 43
O=C(O)Cc1nccc(C(F)F)n1: OC(O)=Cc1nccc(C(F)F)n1; 8.4; 9.4; <1
O=C(O)Cc1nccc(C(F)F)n1: O=C(O)C=C1N=C(C(F)F)C=CN1; 5.1; 6.0; <1
O=C(O)Cc1nccc(C(F)F)n1: O=C(O)C=C1N=CC=C(C(F)F)N1; 8.3; 9.3; <1
CC(=O)Nc1cccc(C(=O)OCC(C)(C)C)c1: C=C(O)Nc1cccc(C(=O)OCC(C)(C)C)c1; 24.6; 25.2; <1
CC(=O)Nc1cccc(C(=O)OCC(C)(C)C)c1: CC(O)=Nc1cccc(C(=O)OCC(C)(C)C)c1; 10.0; 10.5; <1
COC(=O)CC(C)Br: COC(O)=CC(C)Br; 23.9; 23.9; <1